Vibrations of C=C/C(=N\O)c1ncncc1C#Cn1ncnn1, C10H7N7O (calculated, gas phase, harmonic)

Vibrational wavenumbers, cm⁻¹: 24, 24, 30, 59, 86, 97, 116, 152, 172, 225, 252, 272, 335, 358, 376, 402, 426, 462, 481, 505, 525, 564, 598, 670, 680, 686, 710, 747, 768, 815, 869, 895, 950, 960, 974, 990, 1008, 1021, 1027, 1038, 1124, 1141, 1154, 1162, 1196, 1228, 1268, 1292, 1312, 1327, 1343, 1404, 1422, 1457, 1477, 1490, 1504, 1574, 1614, 1636, 1676, 2335, 3166, 3185, 3197, 3217, 3262, 3298, 3829
Zero-point energy: 4.689 eV
Entropy at 298.15 K (vibrations below 60 cm^-1 counted as 60): 531.0 J/(mol K)
Rotational constants (GHz): 0.696, 0.251, 0.197